## Vibrations, calculated (gas phase, harmonic)

### C#C[C@H]1CCCN[C@](S)(N(C)C)[C@H]1C, C11H20N2S

Vibrational wavenumbers, cm⁻¹: 77, 99, 110, 139, 147, 178, 189, 216, 227, 236, 244, 266, 273, 283, 311, 326, 353, 387, 400, 436, 448, 499, 511, 521, 560, 600, 642, 648, 716, 730, 746, 813, 849, 876, 895, 940, 965, 991, 1009, 1028, 1056, 1076, 1098, 1110, 1115, 1124, 1158, 1178, 1183, 1193, 1242, 1273, 1284, 1295, 1307, 1316, 1344, 1358, 1385, 1389, 1394, 1408, 1419, 1435, 1465, 1481, 1489, 1500, 1501, 1502, 1510, 1512, 1518, 1519, 1533, 2165, 2714, 2974, 2986, 3027, 3043, 3047, 3050, 3060, 3068, 3069, 3089, 3094, 3096, 3102, 3119, 3134, 3138, 3161, 3460, 3554
Zero-point energy: 782 kJ/mol
Entropy at 298.15 K (vibrations below 60 cm^-1 counted as 60): 505.6 J/(mol K)
Rotational constants (GHz): 0.802, 0.521, 0.466

### C#C[C@H]1CCCN[C@](S)(N(C)C)[C@@H]1C, C11H20N2S

Vibrational wavenumbers, cm⁻¹: 57, 100, 122, 152, 168, 181, 201, 220, 231, 249, 262, 269, 294, 302, 328, 335, 357, 379, 379, 407, 459, 467, 519, 522, 574, 586, 640, 644, 689, 752, 779, 810, 843, 879, 910, 932, 937, 1005, 1014, 1030, 1056, 1070, 1087, 1118, 1125, 1134, 1141, 1178, 1185, 1192, 1226, 1243, 1265, 1300, 1312, 1321, 1340, 1373, 1374, 1385, 1402, 1404, 1422, 1437, 1468, 1480, 1488, 1497, 1498, 1500, 1504, 1509, 1514, 1527, 1538, 2164, 2713, 2958, 2984, 3002, 3029, 3032, 3060, 3065, 3077, 3083, 3086, 3086, 3091, 3095, 3137, 3148, 3150, 3158, 3462, 3558
Zero-point energy: 782 kJ/mol
Entropy at 298.15 K (vibrations below 60 cm^-1 counted as 60): 502.6 J/(mol K)
Rotational constants (GHz): 0.809, 0.528, 0.439

### C#C[C@H]1CCCN[C@@](S)(N(C)C)[C@H]1C, C11H20N2S

Vibrational wavenumbers, cm⁻¹: 71, 83, 126, 136, 157, 184, 208, 220, 231, 235, 263, 278, 287, 306, 317, 340, 346, 378, 409, 424, 451, 488, 508, 524, 554, 600, 643, 646, 703, 738, 781, 812, 843, 870, 893, 924, 953, 988, 1008, 1030, 1062, 1070, 1074, 1110, 1118, 1133, 1145, 1174, 1180, 1187, 1242, 1259, 1273, 1292, 1312, 1321, 1338, 1350, 1380, 1385, 1401, 1407, 1421, 1441, 1469, 1482, 1488, 1491, 1501, 1504, 1506, 1510, 1518, 1525, 1531, 2167, 2699, 2966, 2997, 3008, 3030, 3033, 3033, 3051, 3054, 3064, 3087, 3090, 3098, 3113, 3137, 3155, 3164, 3168, 3463, 3561
Zero-point energy: 782 kJ/mol
Entropy at 298.15 K (vibrations below 60 cm^-1 counted as 60): 503.4 J/(mol K)
Rotational constants (GHz): 0.848, 0.507, 0.436

### C#C[C@H]1CCCN[C@]1(/C(S)=N/C[Si](C)(C)c1nnon1)[N+](=O)[O-], C12H18N6O3SSi

Vibrational wavenumbers, cm⁻¹: 14, 27, 46, 46, 64, 74, 84, 100, 104, 116, 125, 141, 144, 156, 164, 174, 184, 200, 224, 248, 270, 278, 295, 310, 315, 349, 357, 379, 405, 418, 432, 442, 496, 515, 550, 571, 582, 636, 655, 658, 664, 668, 675, 706, 712, 719, 731, 744, 783, 789, 812, 829, 844, 868, 870, 876, 896, 918, 931, 939, 992, 1002, 1038, 1043, 1053, 1064, 1084, 1111, 1149, 1162, 1195, 1204, 1220, 1226, 1246, 1257, 1295, 1302, 1318, 1333, 1359, 1380, 1383, 1390, 1396, 1422, 1454, 1458, 1465, 1468, 1473, 1476, 1492, 1497, 1508, 1513, 1616, 1691, 2173, 2660, 2989, 3010, 3025, 3032, 3034, 3044, 3068, 3069, 3086, 3108, 3117, 3118, 3122, 3125, 3132, 3450, 3516
Zero-point energy: 807 kJ/mol
Entropy at 298.15 K (vibrations below 60 cm^-1 counted as 60): 695.7 J/(mol K)
Rotational constants (GHz): 0.351, 0.177, 0.155

### C#C[C@H]1CCCN[C@@]1(/C(S)=N/C[Si](C)(C)c1nnon1)[N+](=O)[O-], C12H18N6O3SSi

Vibrational wavenumbers, cm⁻¹: 17, 36, 44, 50, 57, 69, 84, 92, 105, 106, 129, 135, 148, 153, 163, 174, 181, 196, 221, 249, 266, 283, 299, 307, 326, 342, 360, 375, 392, 414, 419, 429, 509, 516, 524, 572, 591, 646, 650, 661, 664, 668, 674, 704, 709, 730, 741, 747, 779, 785, 822, 830, 848, 865, 867, 875, 885, 928, 929, 938, 960, 1005, 1033, 1036, 1050, 1061, 1087, 1104, 1128, 1153, 1179, 1196, 1213, 1219, 1248, 1296, 1299, 1301, 1304, 1315, 1359, 1370, 1382, 1396, 1402, 1427, 1457, 1457, 1465, 1470, 1473, 1486, 1492, 1511, 1511, 1522, 1612, 1658, 2180, 2692, 2996, 3015, 3034, 3037, 3046, 3056, 3059, 3095, 3104, 3111, 3116, 3118, 3121, 3124, 3132, 3462, 3550
Zero-point energy: 807 kJ/mol
Entropy at 298.15 K (vibrations below 60 cm^-1 counted as 60): 698.5 J/(mol K)
Rotational constants (GHz): 0.371, 0.179, 0.161